**Bond strengths of CCOC(=O)CC=O (computed, isolated molecules, 298.15 K, machine-learned potential, ±1.9 kJ/mol)**

| bond | radicals formed | bond dissociation enthalpy (kJ/mol) |
| --- | --- | --- |
| C-C | methyl radical, [CH3] + [CH2]OC(=O)CC=O | 380 |
| C-O | ethyl radical, [CH2]C + [O]C(=O)CC=O | 382 |
| C-O | CC[O] + O=[C]CC=O | 421 |
| C-C | CCO[C]=O + [CH2]C=O | 353 |
| C-C | [CH2]C(=O)OCC + formyl radical, [CH]=O | 326 |
| C-H | [CH2]COC(=O)CC=O + hydrogen atom, [H] | 431 |
| C-H | C[CH]OC(=O)CC=O + hydrogen atom, [H] | 411 |
| C-H | CCOC(=O)[CH]C=O + hydrogen atom, [H] | 379 |
| C-H | CCOC(=O)C[C]=O + hydrogen atom, [H] | 376 |